Calculated bond lengths and angles of Cc1ccc(CO[C@H]2[C@H]3[C@@H](CC[C@H]3F)C[C@@H]2Cl)[nH]1 (isolated molecules, atoms numbered as in the SMILES, hydrogens last)

bond,length (Å)
C1-C2,1.489
C2:C3,1.376
C3:C4,1.421
C4:C5,1.375
C5-C6,1.486
C6-O7,1.432
O7-C8,1.406
C8-C9,1.511
C9-C10,1.520
C10-C11,1.521
C11-C12,1.558
C12-C13,1.543
C13-F14,1.397
C10-C15,1.519
C15-C16,1.544
C16-Cl17,1.805
C5:N18,1.377
N18:C2,1.368
C16-C8,1.566
C13-C9,1.509

angle,value (degrees)
C1-C2-C3,131.1
C1-C2-N18,121.7
C3-C2-N18,107.2
C2-C3-C4,107.7
C3-C4-C5,107.5
C4-C5-C6,130.8
C4-C5-N18,107.1
C6-C5-N18,122.1
C5-C6-O7,114.6
C6-O7-C8,113.7
O7-C8-C9,110.4
O7-C8-C16,112.6
C9-C8-C16,102.4
C8-C9-C10,104.2